**Calculated tautomeric equilibria (gas phase, 298.15 K, from a machine-learned potential, ±0.5 kcal/mol)**

| tautomer A | tautomer B | ΔH (A to B) (kcal/mol) | ΔG (A to B) (kcal/mol) | B at equilibrium (%) |
| --- | --- | --- | --- | --- |
| CC1CCCCC1C=O | CC1CCCCC1=CO | 8.4 | 9.1 | <1 |
| C#CCC(=O)c1cccc(N)c1 | C#CC=C(O)c1cccc(N)c1 | 2.6 | 2.8 | <1 |
| Nc1ccc(CCC[N+](=O)[O-])cc1 | Nc1ccc(CCC=[N+]([O-])O)cc1 | 12.1 | 11.9 | <1 |
| NCC(=O)NCS | NCC(O)=NCS | 14.0 | 14.3 | <1 |
| NCC(=O)NCS | NC=C(O)NCS | 25.2 | 25.0 | <1 |
| NCC(=O)NCS | N=CC(O)NCS | 23.3 | 23.8 | <1 |
| O=C(C=CCCl)CF | OC(C=CCCl)=CF | 6.6 | 7.2 | <1 |
| CN(C)CC(CCN)C(N)=O | CN(C)CC(CCN)=C(N)O | 19.2 | 19.4 | <1 |
| CN(C)CC(CCN)C(N)=O | CN(C)CC(CCN)C(=N)O | 12.7 | 11.9 | <1 |
| CN(C)CC(=O)O | CN(C)C=C(O)O | 21.4 | 20.8 | <1 |
| CC(=O)CC1CN1Cc1ccccc1 | C=C(O)CC1CN1Cc1ccccc1 | 10.0 | 10.8 | <1 |
| CC(=O)CC1CN1Cc1ccccc1 | CC(O)=CC1CN1Cc1ccccc1 | 5.8 | 6.2 | <1 |
| CC(=O)Nc1nc(C(=O)O)cs1 | CC(O)=Nc1nc(C(=O)O)cs1 | 5.4 | 6.1 | <1 |
| CC(=O)Nc1nc(C(=O)O)cs1 | C=C(O)Nc1nc(C(=O)O)cs1 | 24.4 | 24.7 | <1 |
| CC(=O)Nc1nc(C(=O)O)cs1 | CC(=O)N=c1[nH]c(C(=O)O)cs1 | 7.7 | 7.8 | <1 |
| CC(=O)Nc1nc(C(=O)O)cs1 | C=C(O)N=c1[nH]c(C(=O)O)cs1 | 29.3 | 29.7 | <1 |
| OB(O)c1ncn[nH]1 | OB(O)c1nc[nH]n1 | 10.1 | 9.9 | <1 |
| OB(O)c1ncn[nH]1 | OB(O)c1nnc[nH]1 | 4.7 | 4.7 | <1 |